Conformers (calculated, isolated molecules, atoms numbered as in the SMILES, hydrogens last, ±0.1 kcal/mol)

OCCc1ccc(S)o1:

| conformer | shape | relative energy (kcal/mol) |
| --- | --- | --- |
| 1 | H10-O1-C2-C3 58°; O1-C2-C3-C4 -64°; C2-C3-C4-C5 104°; C6-C7-S8-H17 110° | 0.00 |
| 2 | H10-O1-C2-C3 176°; O1-C2-C3-C4 179°; C2-C3-C4-C5 -118°; C6-C7-S8-H17 -110° | 1.11 |
| 3 | H10-O1-C2-C3 -68°; O1-C2-C3-C4 -178°; C2-C3-C4-C5 112°; C6-C7-S8-H17 -108° | 1.31 |
| 4 | H10-O1-C2-C3 55°; O1-C2-C3-C4 -63°; C2-C3-C4-C5 103°; C6-C7-S8-H17 2° | 1.93 |
| 5 | H10-O1-C2-C3 177°; O1-C2-C3-C4 180°; C2-C3-C4-C5 -113°; C6-C7-S8-H17 -2° | 3.22 |

O=C[C@@H]1CCNC(=O)C1:

| conformer | shape | relative energy (kcal/mol) |
| --- | --- | --- |
| 1 | O1-C2-C3-C4 -3° | 0.00 |
| 2 | O1-C2-C3-C4 -11° | 0.25 |
| 3 | O1-C2-C3-C4 117° | 0.76 |
| 4 | O1-C2-C3-C4 -8° | 2.48 |

C=C[C@@H](C=O)CN:

| conformer | shape | relative energy (kcal/mol) |
| --- | --- | --- |
| 1 | C1-C2-C3-C4 109°; C2-C3-C4-O5 114°; C2-C3-C6-N7 176°; C3-C6-N7-H15 -166° | 0.00 |
| 2 | C1-C2-C3-C4 100°; C2-C3-C4-O5 129°; C2-C3-C6-N7 -60°; C3-C6-N7-H15 -77° | 0.10 |
| 3 | C1-C2-C3-C4 -28°; C2-C3-C4-O5 119°; C2-C3-C6-N7 171°; C3-C6-N7-H15 -167° | 0.43 |
| 4 | C1-C2-C3-C4 116°; C2-C3-C4-O5 121°; C2-C3-C6-N7 68°; C3-C6-N7-H15 -63° | 0.81 |
| 5 | C1-C2-C3-C4 115°; C2-C3-C4-O5 115°; C2-C3-C6-N7 65°; C3-C6-N7-H15 -54° | 1.45 |

O[C@@H](c1c[nH]c2cnccc12)c1nccc2ccnnc12:

| conformer | shape | relative energy (kcal/mol) |
| --- | --- | --- |
| 1 | H22-O1-C2-C3 -104°; O1-C2-C3-C4 -128°; O1-C2-C12-N13 -20°; hydrogen bond O1-H···N13 2.02 Å | 0.00 |
| 2 | H22-O1-C2-C3 -71°; O1-C2-C3-C4 6°; O1-C2-C12-N13 135°; hydrogen bond O1-H···N20 1.98 Å | 0.05 |
| 3 | H22-O1-C2-C3 -97°; O1-C2-C3-C4 27°; O1-C2-C12-N13 -29°; hydrogen bond O1-H···N13 2.03 Å | 0.87 |
| 4 | H22-O1-C2-C3 -101°; O1-C2-C3-C4 35°; O1-C2-C12-N13 -25°; hydrogen bond O1-H···N13 2.00 Å | 0.87 |
| 5 | H22-O1-C2-C3 -77°; O1-C2-C3-C4 -142°; O1-C2-C12-N13 140°; hydrogen bond O1-H···N20 1.97 Å | 2.11 |